# Computed conformers (gas phase, atoms numbered as in the SMILES, hydrogens last, machine-learned potential, ±0.1 kcal/mol)

## CC(=O)O[C@H](Cc1ccccc1)CN(C)C

conformer	shape	ΔE (kcal/mol)
1	C1-C2-O4-C5 178°; C2-O4-C5-C6 -80°; O4-C5-C6-C7 -60°; C5-C6-C7-C8 -91°; O4-C5-C13-N14 177°	0.00
2	C1-C2-O4-C5 -177°; C2-O4-C5-C6 -136°; O4-C5-C6-C7 65°; C5-C6-C7-C8 82°; O4-C5-C13-N14 -61°	0.29
3	C1-C2-O4-C5 178°; C2-O4-C5-C6 -152°; O4-C5-C6-C7 66°; C5-C6-C7-C8 -96°; O4-C5-C13-N14 -170°	0.34
4	C1-C2-O4-C5 -179°; C2-O4-C5-C6 -85°; O4-C5-C6-C7 166°; C5-C6-C7-C8 -70°; O4-C5-C13-N14 -75°	0.74
5	C1-C2-O4-C5 -177°; C2-O4-C5-C6 -89°; O4-C5-C6-C7 -63°; C5-C6-C7-C8 83°; O4-C5-C13-N14 -69°	1.64

## CO[C@]12CCN[C@H]1OC[C@@H](N(O)CO)C2

conformer	shape	ΔE (kcal/mol)
1	C1-O2-C3-C4 -63°; C9-C10-N11-O12 47°; C10-N11-O12-H28 115°; C10-N11-C13-O14 59°; N11-C13-O14-H31 67°	0.00
2	C1-O2-C3-C4 56°; C9-C10-N11-O12 51°; C10-N11-O12-H28 118°; C10-N11-C13-O14 -69°; N11-C13-O14-H31 -57°	2.17
3	C1-O2-C3-C4 153°; C9-C10-N11-O12 -168°; C10-N11-O12-H28 -122°; C10-N11-C13-O14 -174°; N11-C13-O14-H31 64°; O2 on C3 equatorial; C4 on C3 axial; N6 on C7 equatorial; N11 on C10 axial	2.40
4	C1-O2-C3-C4 -71°; C9-C10-N11-O12 -169°; C10-N11-O12-H28 69°; C10-N11-C13-O14 -56°; N11-C13-O14-H31 -146°; O2 on C3 equatorial; C4 on C3 axial; N6 on C7 equatorial; N11 on C10 axial	2.67
5	C1-O2-C3-C4 -55°; C9-C10-N11-O12 51°; C10-N11-O12-H28 116°; C10-N11-C13-O14 61°; N11-C13-O14-H31 66°	2.88

## CO[C@]12CCN[C@@H]1OC[C@@H](N(O)CO)C2

conformer	shape	ΔE (kcal/mol)
1	C1-O2-C3-C4 -77°; C9-C10-N11-O12 81°; C10-N11-O12-H28 -121°; C10-N11-C13-O14 -62°; N11-C13-O14-H31 -63°; O2 on C3 axial; C4 on C3 equatorial; N6 on C7 equatorial; N11 on C10 equatorial	0.00
2	C1-O2-C3-C4 -79°; C9-C10-N11-O12 -170°; C10-N11-O12-H28 -122°; C10-N11-C13-O14 -52°; N11-C13-O14-H31 -63°; O2 on C3 axial; C4 on C3 equatorial; N6 on C7 equatorial; N11 on C10 equatorial	0.12
3	C1-O2-C3-C4 57°; C9-C10-N11-O12 -62°; C10-N11-O12-H28 -112°; C10-N11-C13-O14 -67°; N11-C13-O14-H31 -60°; O2 on C3 axial; C4 on C3 equatorial; N6 on C7 equatorial; N11 on C10 equatorial	1.31
4	C1-O2-C3-C4 -79°; C9-C10-N11-O12 75°; C10-N11-O12-H28 -122°; C10-N11-C13-O14 65°; N11-C13-O14-H31 59°; O2 on C3 axial; C4 on C3 equatorial; N6 on C7 equatorial; N11 on C10 equatorial	1.73
5	C1-O2-C3-C4 56°; C9-C10-N11-O12 -175°; C10-N11-O12-H28 -118°; C10-N11-C13-O14 -177°; N11-C13-O14-H31 64°; O2 on C3 axial; C4 on C3 equatorial; N6 on C7 equatorial; N11 on C10 equatorial	1.84

## O=CN1CCOCC1

conformer	shape	ΔE (kcal/mol)
1	O1-C2-N3-C4 -178°	0.00
2	O1-C2-N3-C4 -2°	5.70

17
O=CN1CCOCC1 conformer 1, 0.00 kcal/mol
O -2.8039 -1.0251 -0.2798
C -2.1476 -0.0325 -0.0353
N -0.8303 0.1207 -0.3077
C -0.0860 1.3114 0.0399
C 1.1269 0.9181 0.8654
O 1.9057 -0.0447 0.1816
C 1.1563 -1.2274 -0.0491
C -0.0564 -0.9442 -0.9151
H -2.5779 0.8599 0.4442
H -0.7324 1.9862 0.6008
H 0.2468 1.8192 -0.8692
H 0.7976 0.5128 1.8296
H 1.7721 1.7760 1.0399
H 1.8271 -1.9281 -0.5402
H 0.8330 -1.6508 0.9087
H -0.6993 -1.8167 -1.0020
H 0.2683 -0.6348 -1.9118

17
O=CN1CCOCC1 conformer 2, 5.70 kcal/mol
O -1.4522 2.6605 -0.4804
C -0.8934 1.9972 0.3715
N -0.2793 0.8172 0.1394
C -0.2996 0.2417 -1.1978
C 0.7805 -0.8142 -1.2806
O 0.5976 -1.8590 -0.3344
C 0.0655 -1.4360 0.9148
C 0.3422 0.0286 1.1873
H -0.8343 2.3071 1.4261
H -0.1260 1.0326 -1.9259
H -1.2783 -0.1952 -1.4086
H 1.7601 -0.3477 -1.1372
H 0.7704 -1.2839 -2.2610
H 0.5222 -2.0584 1.6824
H -1.0154 -1.6040 0.9283
H -0.0806 0.3129 2.1501
H 1.4208 0.2005 1.2260

## C/C(=C/Cl)P(C)C

conformer	shape	ΔE (kcal/mol)
1	C1-C2-P5-C6 0°	0.00
2	C1-C2-P5-C6 -127°	2.50

17
C/C(=C/Cl)P(C)C conformer 1, 0.00 kcal/mol
C 1.1146 -0.9576 -1.1185
C -0.2420 -0.3310 -0.9503
C -1.2674 -0.8471 -1.6325
Cl -2.8866 -0.2475 -1.5277
P -0.5045 1.1158 0.1468
C 1.1980 1.3993 0.7794
C -1.2021 0.2391 1.6078
H 1.4779 -1.3616 -0.1729
H 1.8480 -0.2276 -1.4607
H 1.0784 -1.7699 -1.8434
H -1.1759 -1.6954 -2.2951
H 1.8341 1.7984 -0.0088
H 1.1278 2.1569 1.5599
H 1.6619 0.5084 1.2020
H -0.5704 -0.5917 1.9235
H -2.1930 -0.1363 1.3601
H -1.2987 0.9476 2.4302

17
C/C(=C/Cl)P(C)C conformer 2, 2.50 kcal/mol
C 0.4429 0.5366 2.2460
C 0.5250 0.0827 0.8094
C 1.6937 -0.4078 0.3904
Cl 2.0584 -0.9958 -1.1958
P -1.0559 0.2987 -0.1162
C -1.3363 -1.3755 -0.8178
C -0.5225 1.2231 -1.6111
H -0.3355 -0.0151 2.7741
H 0.1691 1.5910 2.2960
H 1.3880 0.3951 2.7689
H 2.5523 -0.4791 1.0435
H -1.5179 -2.0738 -0.0019
H -2.2392 -1.3321 -1.4271
H -0.5099 -1.7377 -1.4242
H 0.2505 0.7162 -2.1831
H -0.1622 2.2058 -1.3104
H -1.4005 1.3678 -2.2408